Electron affinities of radicals (calculated, isolated molecules, 298.15 K, from a machine-learned potential, ±2 kJ/mol)

| radical | anion | electron affinity (kJ/mol) |
| --- | --- | --- |
| [C]#CNC(=O)NF | [C-]#CNC(=O)NF | 324 |
| C#C[N]C(=O)NF | C#C[N-]C(=O)NF | 314 |
| C#CNC(=O)[N]F | C#CNC(=O)[N-]F | 309 |
| COC(C[O])=NCSC | COC(C[O-])=NCSC | 235 |
| C=COC(C=C)CC[O] | C=COC(C=C)CC[O-] | 214 |
| COC(=O)[CH]NCCN | COC(=O)[CH-]NCCN | 123 |
| COC(=O)C[N]CCN | COC(=O)C[N-]CCN | 129 |
| COC(=O)CNCC[NH] | COC(=O)CNCC[NH-] | 101 |
| [CH2]C(=O)ON=CC=C | C=CC=NOC([CH2-])=O | 196 |